Calculated conformers (isolated molecules, atoms numbered as in the SMILES, hydrogens last, machine-learned potential, ±0.1 kcal/mol):

CS(=O)(=O)c1noc(S(N)(=O)=O)n1

{"conformer": "1", "shape": "C1-S2-C5-N6 0°; O7-C8-S9-N10 -180°; C8-S9-N10-H17 -68°", "delta_e_kcal_per_mol": 0.00}
{"conformer": "2", "shape": "C1-S2-C5-N6 1°; O7-C8-S9-N10 -84°; C8-S9-N10-H17 114°", "delta_e_kcal_per_mol": 2.20}

18
CS(=O)(=O)c1noc(S(N)(=O)=O)n1 conformer 1, 0.00 kcal/mol
C 0.9582 -3.1721 -0.9673
S 0.4778 -2.2677 0.4600
O 1.5870 -2.1524 1.3485
O -0.7874 -2.7381 0.9199
C 0.1976 -0.6411 -0.2110
N 0.3577 -0.3609 -1.4706
O 0.0324 1.0004 -1.5338
C -0.2814 1.3510 -0.2888
S -0.7597 3.0453 0.0260
N -1.0479 3.0720 1.6046
O 0.3977 3.8203 -0.2294
O -1.9884 3.2253 -0.6548
N -0.2057 0.4020 0.5858
H 1.8664 -2.7397 -1.3751
H 1.1383 -4.1833 -0.6079
H 0.1473 -3.1577 -1.6887
H -1.8579 2.5456 1.8964
H -0.2320 2.9511 2.1862

18
CS(=O)(=O)c1noc(S(N)(=O)=O)n1 conformer 2, 2.20 kcal/mol
C 0.0903 -2.7936 2.0770
S -1.1171 -1.5977 1.6289
O -2.2235 -2.2495 1.0104
O -1.3062 -0.6889 2.7115
C -0.2739 -0.6868 0.3496
N 0.9266 -0.9942 -0.0507
O 1.1841 -0.0365 -1.0347
C 0.0887 0.7250 -1.0878
S 0.0918 2.1058 -2.2175
N 0.8301 3.2324 -1.3243
O 0.9612 1.7337 -3.2736
O -1.2666 2.4606 -2.3886
N -0.8528 0.3907 -0.2705
H 0.9749 -2.2868 2.4494
H 0.3161 -3.4167 1.2173
H -0.3806 -3.3779 2.8651
H 1.7312 3.5157 -1.6747
H 0.2255 3.9648 -0.9869

C#CC=C=CC(=O)OC

{"conformer": "1", "shape": "C4-C5-C6-O7 177°; C5-C6-O8-C9 179°", "delta_e_kcal_per_mol": 0.00}
{"conformer": "2", "shape": "C4-C5-C6-O7 3°; C5-C6-O8-C9 180°", "delta_e_kcal_per_mol": 0.38}

15
C#CC=C=CC(=O)OC conformer 1, 0.00 kcal/mol
C -0.4428 -2.1049 3.3339
C -0.5762 -2.0431 2.1366
C -0.7687 -1.9895 0.7251
C 0.0810 -1.4129 -0.0919
C 0.9216 -0.8399 -0.9142
C 0.8478 0.5920 -1.2897
O 1.6514 1.1252 -2.0127
O -0.1999 1.2165 -0.7397
C -0.2941 2.6067 -1.0680
H -0.3164 -2.1518 4.3868
H -1.6634 -2.4427 0.3156
H 1.7387 -1.3911 -1.3586
H -0.3802 2.7358 -2.1435
H -1.1850 2.9628 -0.5649
H 0.5863 3.1368 -0.7148

15
C#CC=C=CC(=O)OC conformer 2, 0.38 kcal/mol
C 1.1247 2.8766 -3.0673
C 1.4697 2.1882 -2.1390
C 1.9167 1.3764 -1.0556
C 1.1153 0.9338 -0.1165
C 0.3221 0.4787 0.8186
C -0.3628 -0.8289 0.6663
O -0.2274 -1.5955 -0.2504
O -1.1734 -1.0450 1.7154
C -1.8899 -2.2833 1.6546
H 0.8096 3.4823 -3.8798
H 2.9671 1.1149 -1.0136
H 0.1345 1.0452 1.7203
H -1.1958 -3.1185 1.6214
H -2.4901 -2.3162 2.5560
H -2.5201 -2.3088 0.7697

OCCC/C(S)=N/O

{"conformer": "1", "shape": "H9-O1-C2-C3 -76°; O1-C2-C3-C4 52°; C2-C3-C4-C5 52°; C3-C4-C5-S6 80°; C4-C5-S6-H16 -175°; hydrogen bond O1-H···N7 2.26 Å", "delta_e_kcal_per_mol": 0.00}
{"conformer": "2", "shape": "H9-O1-C2-C3 -77°; O1-C2-C3-C4 53°; C2-C3-C4-C5 51°; C3-C4-C5-S6 77°; C4-C5-S6-H16 5°; hydrogen bond O1-H···N7 2.28 Å", "delta_e_kcal_per_mol": 0.82}
{"conformer": "3", "shape": "H9-O1-C2-C3 -168°; O1-C2-C3-C4 64°; C2-C3-C4-C5 64°; C3-C4-C5-S6 64°; C4-C5-S6-H16 180°", "delta_e_kcal_per_mol": 1.83}
{"conformer": "4", "shape": "H9-O1-C2-C3 -91°; O1-C2-C3-C4 58°; C2-C3-C4-C5 55°; C3-C4-C5-S6 -103°; C4-C5-S6-H16 171°", "delta_e_kcal_per_mol": 2.14}
{"conformer": "5", "shape": "H9-O1-C2-C3 180°; O1-C2-C3-C4 61°; C2-C3-C4-C5 178°; C3-C4-C5-S6 -73°; C4-C5-S6-H16 176°", "delta_e_kcal_per_mol": 2.30}

17
OCCC/C(S)=N/O conformer 1, 0.00 kcal/mol
O -1.6106 0.8545 -1.3042
C -1.2935 -0.5086 -1.0838
C 0.1666 -0.8240 -1.3782
C 1.1251 0.1183 -0.6426
C 0.8329 0.1918 0.8268
S 1.4397 -1.1255 1.8050
N 0.1169 1.1750 1.2289
O -0.1581 1.1190 2.6039
H -1.2521 1.3503 -0.5607
H -1.9357 -1.0875 -1.7448
H -1.5356 -0.7945 -0.0561
H 0.3642 -1.8612 -1.0989
H 0.3535 -0.7287 -2.4481
H 2.1563 -0.2020 -0.7928
H 1.0268 1.1245 -1.0457
H 0.8708 -0.7217 2.9456
H -0.6673 1.9202 2.7458

17
OCCC/C(S)=N/O conformer 2, 0.82 kcal/mol
O -1.3908 1.1408 -1.3535
C -1.6825 0.1937 -0.3413
C -0.8811 -1.0915 -0.4999
C 0.6222 -0.8226 -0.6194
C 1.1294 0.0576 0.4821
S 1.4042 -0.5718 2.0971
N 1.2804 1.3011 0.2200
O 1.6804 2.0098 1.3621
H -0.5448 1.5423 -1.1296
H -2.7460 -0.0248 -0.4161
H -1.5028 0.6246 0.6478
H -1.2044 -1.6154 -1.3997
H -1.0898 -1.7413 0.3533
H 1.1780 -1.7602 -0.6284
H 0.8223 -0.3104 -1.5590
H 1.1225 -1.8335 1.7554
H 1.8028 2.9015 1.0290

17
OCCC/C(S)=N/O conformer 3, 1.83 kcal/mol
O 1.1491 -1.5749 1.5254
C 1.2381 -1.2952 0.1340
C -0.1453 -1.4601 -0.4536
C -1.1420 -0.4416 0.1035
C -0.7888 0.9716 -0.2517
S -0.8279 1.3684 -1.9627
N -0.4775 1.7666 0.7017
O -0.1542 3.0562 0.2426
H 1.9599 -1.2895 1.9475
H 1.9318 -1.9857 -0.3525
H 1.5966 -0.2752 -0.0316
H -0.5041 -2.4641 -0.2246
H -0.0804 -1.3765 -1.5396
H -2.1402 -0.6594 -0.2801
H -1.1679 -0.5089 1.1889
H -0.4715 2.6472 -1.8098
H 0.0241 3.5212 1.0626

17
OCCC/C(S)=N/O conformer 4, 2.14 kcal/mol
O -0.2396 2.3840 0.6891
C 0.8654 1.5718 0.3187
C 0.9624 0.3078 1.1565
C -0.2823 -0.5798 1.0843
C -0.6528 -0.9395 -0.3283
S -2.0156 -0.0586 -1.0024
N 0.0511 -1.8189 -0.9304
O -0.3714 -2.0335 -2.2517
H -0.9874 2.1266 0.1454
H 1.7611 2.1731 0.4678
H 0.8132 1.3183 -0.7432
H 1.1293 0.5831 2.1988
H 1.8283 -0.2649 0.8193
H -0.1083 -1.5006 1.6387
H -1.1250 -0.0687 1.5506
H -1.8709 -0.4946 -2.2585
H 0.2425 -2.7059 -2.5547